## Bonds broken and formed (calculated, gas phase, 298.15 K, bond dissociation enthalpies in kJ/mol, ±3 kJ/mol)

CC(C)(C)C(N)C(=O)NCC1CO1 + CCl → CC1CO1 + CC(C)(C)C(N)C(=O)NCCl; broken C-C in CC(C)(C)C(N)C(=O)NCC1CO1 375.1, C-Cl in CCl 349.7; formed C-C in CC1CO1 404.7, C-Cl in CC(C)(C)C(N)C(=O)NCCl 327.5; ΔH 724.8 - 732.2 = -7.4 kJ/mol

CC(=O)Nc1cnc(Cc2ccccc2)cn1 + F → FCc1ccccc1 + CC(=O)Nc1cnccn1; broken C-C in CC(=O)Nc1cnc(Cc2ccccc2)cn1 371.4, F-H in F 570.3; formed C-F in FCc1ccccc1 414.0, C-H in CC(=O)Nc1cnccn1 455.0; ΔH 941.7 - 869.0 = 72.7 kJ/mol